A distorted molecule: calculated positions (Å) and forces (meV/Å, ±9); atoms in the order of the SMILES, hydrogens last

# COC[C@@](N)(C#N)CC=O

Energy above the relaxed shape: 3285 meV

20
positions, forces
C -0.925 -1.808 -1.956 -3225 -7109 9214
O -0.439 -1.269 -0.767 -483 -2437 1117
C -0.801 -0.002 -0.666 806 4349 2149
C -0.205 0.552 0.711 -1627 1568 -1058
N -0.185 2.088 0.643 -3990 -2749 2020
C -1.232 -0.001 1.598 1531 1848 473
N -1.867 -0.307 2.499 -1355 -846 1065
C 1.131 0.060 1.197 -83 -2611 -5025
C 2.323 0.428 0.166 371 -4623 5932
O 2.206 1.187 -0.686 -242 2993 -3801
H -1.974 -1.883 -1.871 -1416 828 -846
H -0.691 -2.885 -1.699 165 726 -1457
H -0.493 -1.487 -2.696 4061 3503 -8098
H -0.128 0.446 -1.305 480 2264 -2394
H -1.880 0.412 -0.735 1478 -1317 -117
H 0.516 2.399 0.105 3028 820 -2641
H -0.099 2.575 1.517 -252 -475 544
H 0.999 -0.980 1.516 816 -132 -621
H 1.265 0.558 2.030 1230 2645 4280
H 3.333 -0.091 0.478 -1295 757 -738